Effects of one substituent (calculated, gas phase, 298.15 K, from a machine-learned potential, ±0.5 kcal/mol)

**Bond dissociation enthalpy**

substituent	molecule	product	bond dissociation enthalpy (kcal/mol)
phenyl	Fc1cnc(-c2ccccc2)nc1	Fc1[c]nc(-c2ccccc2)nc1 + [H]	106.8
methylthio	CSc1ncc(F)cn1	CSc1n[c]c(F)cn1 + [H]	107.4
carboxy	O=C(O)c1ncc(F)cn1	O=C(O)c1n[c]c(F)cn1 + [H]	108.2
bromo	Fc1cnc(Br)nc1	Fc1[c]nc(Br)nc1 + [H]	108.4
chloro	Fc1cnc(Cl)nc1	Fc1[c]nc(Cl)nc1 + [H]	108.5

substituent	molecule	product	bond dissociation enthalpy (kcal/mol)
isopropyl	CC(C)c1ccc(C=O)nc1	CC(C)c1[c]nc(C=O)cc1 + [H]	107.1
H	2-formylpyridine, O=Cc1ccccn1	O=Cc1ccc[c]n1 + [H]	108.1
trifluoromethyl	O=Cc1ccc(C(F)(F)F)cn1	O=Cc1ccc(C(F)(F)F)[c]n1 + [H]	108.9
ethynyl	C#Cc1ccc(C=O)nc1	C#Cc1[c]nc(C=O)cc1 + [H]	109.0
bromo	O=Cc1ccc(Br)cn1	O=Cc1ccc(Br)[c]n1 + [H]	109.3

**Deprotonation enthalpy**

substituent	molecule	product	deprotonation enthalpy (kcal/mol)
phenoxy	N#CC(COc1ccccc1)C(=O)O	N#C[C-](COc1ccccc1)C(=O)O	328.6
acetamido	CC(=O)NCC(C#N)C(=O)O	CC(=O)NC[C-](C#N)C(=O)O	329.6
4-fluorophenyl	N#CC(Cc1ccc(F)cc1)C(=O)O	N#C[C-](Cc1ccc(F)cc1)C(=O)O	331.9
dimethylamino	CN(C)CC(C#N)C(=O)O	CN(C)C[C-](C#N)C(=O)O	334.9
H	CC(C#N)C(=O)O	C[C-](C#N)C(=O)O	338.7